# Conformers, calculated (gas phase, atoms numbered as in the SMILES, hydrogens last, ±0.004 eV)

## CCNc1cc([C@@H](O)Nc2nnncc2NN)ncn1

| conformer | shape | ΔE (eV) |
| --- | --- | --- |
| 1 | C1-C2-N3-C4 -179°; C2-N3-C4-C5 -8°; C5-C6-C7-O8 36°; C6-C7-O8-H29 -176°; C6-C7-N9-C10 178°; hydrogen bond O8-H···N11 2.08 Å | 0.000 |
| 2 | C1-C2-N3-C4 72°; C2-N3-C4-C5 9°; C5-C6-C7-O8 160°; C6-C7-O8-H29 18°; C6-C7-N9-C10 89°; hydrogen bond O8-H···N18 1.95 Å | 0.014 |
| 3 | C1-C2-N3-C4 80°; C2-N3-C4-C5 -178°; C5-C6-C7-O8 158°; C6-C7-O8-H29 20°; C6-C7-N9-C10 90°; hydrogen bond O8-H···N18 1.96 Å | 0.026 |
| 4 | C1-C2-N3-C4 80°; C2-N3-C4-C5 -177°; C5-C6-C7-O8 149°; C6-C7-O8-H29 24°; C6-C7-N9-C10 76°; hydrogen bond O8-H···N18 2.02 Å | 0.042 |
| 5 | C1-C2-N3-C4 177°; C2-N3-C4-C5 175°; C5-C6-C7-O8 178°; C6-C7-O8-H29 9°; C6-C7-N9-C10 130°; hydrogen bond O8-H···N18 1.94 Å; hydrogen bond N16-H···O8 2.07 Å | 0.084 |

## CCNc1cc(C)c(N(C)[C@@H](S[C@@H]2NC[C@H]2N)C(C)=O)c(F)c1

| conformer | shape | ΔE (eV) |
| --- | --- | --- |
| 1 | C1-C2-N3-C4 -175°; C2-N3-C4-C5 165°; C6-C8-N9-C10 -105°; C8-N9-C11-S12 -179°; N9-C11-S12-C13 81° | 0.000 |
| 2 | C1-C2-N3-C4 -173°; C2-N3-C4-C5 163°; C6-C8-N9-C10 114°; C8-N9-C11-S12 54°; N9-C11-S12-C13 -103° | 0.007 |
| 3 | C1-C2-N3-C4 -172°; C2-N3-C4-C5 -18°; C6-C8-N9-C10 -105°; C8-N9-C11-S12 -165°; N9-C11-S12-C13 55° | 0.071 |
| 4 | C1-C2-N3-C4 -172°; C2-N3-C4-C5 163°; C6-C8-N9-C10 77°; C8-N9-C11-S12 141°; N9-C11-S12-C13 -73° | 0.087 |
| 5 | C1-C2-N3-C4 174°; C2-N3-C4-C5 -165°; C6-C8-N9-C10 115°; C8-N9-C11-S12 51°; N9-C11-S12-C13 -109° | 0.096 |

## CCNc1cc(C)c(N(C)[C@@H](S[C@H]2NC[C@@H]2N)C(C)=O)c(F)c1

| conformer | shape | ΔE (eV) |
| --- | --- | --- |
| 1 | C1-C2-N3-C4 66°; C2-N3-C4-C5 -159°; C6-C8-N9-C10 -104°; C8-N9-C11-S12 -163°; N9-C11-S12-C13 61° | 0.000 |
| 2 | C1-C2-N3-C4 -65°; C2-N3-C4-C5 157°; C6-C8-N9-C10 95°; C8-N9-C11-S12 40°; N9-C11-S12-C13 59° | 0.004 |
| 3 | C1-C2-N3-C4 65°; C2-N3-C4-C5 25°; C6-C8-N9-C10 117°; C8-N9-C11-S12 55°; N9-C11-S12-C13 -99° | 0.068 |
| 4 | C1-C2-N3-C4 88°; C2-N3-C4-C5 -14°; C6-C8-N9-C10 116°; C8-N9-C11-S12 51°; N9-C11-S12-C13 -140° | 0.114 |
| 5 | C1-C2-N3-C4 66°; C2-N3-C4-C5 -161°; C6-C8-N9-C10 88°; C8-N9-C11-S12 145°; N9-C11-S12-C13 -71° | 0.207 |

## CCNc1cc(C)c(N(C)[C@@H](S[C@H]2NC[C@H]2N)C(C)=O)c(F)c1

| conformer | shape | ΔE (eV) |
| --- | --- | --- |
| 1 | C1-C2-N3-C4 173°; C2-N3-C4-C5 -164°; C6-C8-N9-C10 109°; C8-N9-C11-S12 45°; N9-C11-S12-C13 -165° | 0.000 |
| 2 | C1-C2-N3-C4 174°; C2-N3-C4-C5 -165°; C6-C8-N9-C10 133°; C8-N9-C11-S12 143°; N9-C11-S12-C13 173° | 0.110 |
| 3 | C1-C2-N3-C4 -173°; C2-N3-C4-C5 -17°; C6-C8-N9-C10 136°; C8-N9-C11-S12 139°; N9-C11-S12-C13 164° | 0.144 |
| 4 | C1-C2-N3-C4 89°; C2-N3-C4-C5 -16°; C6-C8-N9-C10 78°; C8-N9-C11-S12 140°; N9-C11-S12-C13 -76° | 0.173 |
| 5 | C1-C2-N3-C4 173°; C2-N3-C4-C5 19°; C6-C8-N9-C10 134°; C8-N9-C11-S12 153°; N9-C11-S12-C13 80° | 0.181 |

## CCNc1cc(CO)nnc1NC(=O)[C@@H]1[C@@H](CCO)CO[C@@H]1Br

| conformer | shape | ΔE (eV) |
| --- | --- | --- |
| 1 | C1-C2-N3-C4 -178°; C2-N3-C4-C5 -8°; C5-C6-C7-O8 -177°; C6-C7-O8-H33 -3°; N10-C11-N12-C13 142°; hydrogen bond N3-H···O14 1.78 Å; hydrogen bond O8-H···N9 1.98 Å | 0.000 |
| 2 | C1-C2-N3-C4 -177°; C2-N3-C4-C5 -8°; C5-C6-C7-O8 -38°; C6-C7-O8-H33 -70°; N10-C11-N12-C13 144°; hydrogen bond N3-H···O14 1.78 Å | 0.065 |
| 3 | C1-C2-N3-C4 -74°; C2-N3-C4-C5 -10°; C5-C6-C7-O8 -178°; C6-C7-O8-H33 -2°; N10-C11-N12-C13 140°; hydrogen bond N3-H···O14 1.80 Å; hydrogen bond O8-H···N9 1.98 Å | 0.140 |
| 4 | C1-C2-N3-C4 180°; C2-N3-C4-C5 7°; C5-C6-C7-O8 0°; C6-C7-O8-H33 179°; N10-C11-N12-C13 -135°; hydrogen bond N3-H···O14 1.92 Å | 0.177 |
| 5 | C1-C2-N3-C4 82°; C2-N3-C4-C5 -7°; C5-C6-C7-O8 32°; C6-C7-O8-H33 68°; N10-C11-N12-C13 137°; hydrogen bond N3-H···O14 1.82 Å; hydrogen bond O19-H···O21 2.02 Å | 0.270 |

## CCNc1cc(CO)nnc1NC(=O)[C@@H]1[C@@H](CCO)CO[C@H]1Br

| conformer | shape | ΔE (eV) |
| --- | --- | --- |
| 1 | C1-C2-N3-C4 82°; C2-N3-C4-C5 -7°; C5-C6-C7-O8 -10°; C6-C7-O8-H33 176°; N10-C11-N12-C13 149°; hydrogen bond N3-H···O14 1.79 Å; hydrogen bond N12-H···O19 1.83 Å | 0.000 |
| 2 | C1-C2-N3-C4 177°; C2-N3-C4-C5 9°; C5-C6-C7-O8 174°; C6-C7-O8-H33 7°; N10-C11-N12-C13 -139°; hydrogen bond N3-H···O14 1.82 Å; hydrogen bond O8-H···N9 1.98 Å; hydrogen bond N12-H···O21 2.17 Å | 0.059 |
| 3 | C1-C2-N3-C4 -176°; C2-N3-C4-C5 -9°; C5-C6-C7-O8 -176°; C6-C7-O8-H33 -4°; N10-C11-N12-C13 138°; hydrogen bond N3-H···O14 1.84 Å; hydrogen bond O8-H···N9 1.97 Å | 0.127 |
| 4 | C1-C2-N3-C4 -176°; C2-N3-C4-C5 -9°; C5-C6-C7-O8 -47°; C6-C7-O8-H33 -66°; N10-C11-N12-C13 136°; hydrogen bond N3-H···O14 1.84 Å; hydrogen bond N12-H···O21 2.23 Å | 0.150 |
| 5 | C1-C2-N3-C4 73°; C2-N3-C4-C5 10°; C5-C6-C7-O8 -41°; C6-C7-O8-H33 -68°; N10-C11-N12-C13 -138°; hydrogen bond N3-H···O14 1.84 Å | 0.211 |